A molecule relaxed and distorted, computed positions (nm). Atoms in the order of the SMILES, hydrogens last

CC#CC(=C=O)CC(N)=O:

Relaxed:
atom  x (nm)   y (nm)   z (nm)
C1    0.3173   0.0752   0.0026
C2    0.1779   0.0548   -0.0356
C3    0.0627   0.0407   -0.0697
C4    -0.0748  0.0222   -0.1011
C5    -0.1065  -0.0140  -0.2246
O6    -0.1363  -0.0445  -0.3323
C7    -0.1849  0.0414   0.0008
C8    -0.1943  -0.0617  0.1127
N9    -0.0857  -0.1400  0.1330
O10   -0.2956  -0.0700  0.1794
H11   0.3422   0.1812   0.0043
H12   0.3368   0.0341   0.1014
H13   0.3835   0.0258   -0.0683
H14   -0.1728  0.1388   0.0487
H15   -0.2824  0.0423   -0.0476
H16   -0.0881  -0.2025  0.2116
H17   0.0009   -0.1237  0.0850

553.9 kJ/mol higher:
atom  x (nm)   y (nm)   z (nm)
C1    0.3192   0.0733   -0.0062
C2    0.1761   0.0551   -0.0287
C3    0.0684   0.0301   -0.0739
C4    -0.0651  0.0248   -0.0970
C5    -0.1048  -0.0166  -0.2185
O6    -0.1299  -0.0480  -0.3341
C7    -0.1844  0.0462   -0.0051
C8    -0.1958  -0.0646  0.1089
N9    -0.0751  -0.1411  0.1351
O10   -0.3140  -0.0701  0.1868
H11   0.3458   0.1839   0.0026
H12   0.3332   0.0361   0.0920
H13   0.3698   0.0141   -0.0686
H14   -0.1839  0.1370   0.0512
H15   -0.2744  0.0503   -0.0445
H16   -0.0872  -0.2032  0.2076
H17   -0.0168  -0.1204  0.0948